# Computed reaction thermochemistry (gas phase, 298.15 K, ±3 kJ/mol)

| reaction | heat of reaction (kJ/mol) | Gibbs energy of reaction (kJ/mol) |
| --- | --- | --- |
| Cc1cc(Br)cc(C(=O)O)n1 + ClCl ⇌ Cc1nc(C(=O)O)cc(Br)c1Cl + Cl | -112 | -107 |
| Cc1cc(Br)cc(C(=O)O)n1 + ClCl ⇌ Cc1cc(Br)c(Cl)c(C(=O)O)n1 + Cl | -89 | -86 |
| Cc1cc(Br)cc(C(=O)O)n1 + O[N+](=O)[O-] ⇌ Cc1cc(Br)c([N+](=O)[O-])c(C(=O)O)n1 + O | -72 | -66 |
| Cc1cc(Br)cc(C(=O)O)n1 + ClCl ⇌ O=C(O)c1cc(Br)cc(CCl)n1 + Cl | -105 | -100 |
| N#CCc1ccc(Cl)cc1 + C ⇌ C#N + CCc1ccc(Cl)cc1 | 31 | 29 |
| N#CCc1ccc(Cl)cc1 + ClCl ⇌ N#CCc1ccc(Cl)c(Cl)c1 + Cl | -112 | -109 |
| N#CCc1ccc(Cl)cc1 + ClCl ⇌ N#CC(Cl)c1ccc(Cl)cc1 + Cl | -99 | -96 |
| N#CCc1ccc(Cl)cc1 + C ⇌ CC#N + Cc1ccc(Cl)cc1 | -3 | -10 |
| N#CCc1ccc(Cl)cc1 + O ⇌ NC(=O)Cc1ccc(Cl)cc1 | -81 | -35 |
| N#CCc1ccc(Cl)cc1 + O[N+](=O)[O-] ⇌ N#CCc1ccc(Cl)cc1[N+](=O)[O-] + O | -113 | -105 |
| N#CCc1ccc(Cl)cc1 + O[N+](=O)[O-] ⇌ N#CCc1ccc(Cl)c([N+](=O)[O-])c1 + O | -97 | -90 |
| N#CCc1ccc(Cl)cc1 + ClCl ⇌ N#CCc1ccc(Cl)cc1Cl + Cl | -125 | -122 |
| COC(=O)CC(=O)C=CCO + NO ⇌ COC(=O)CC(C=CCO)=NO + O | -51 | -45 |
| COC(=O)CC(=O)C=CCO + C ⇌ C=CC(=O)CC(=O)OC + CCO | 20 | 12 |
| COC(=O)CC(=O)C=CCO ⇌ COC(=O)CC(=O)C=CC=O + [H][H] | 71 | 34 |
| COC(=O)CC(=O)C=CCO + O ⇌ CO + O=C(O)CC(=O)C=CCO | 18 | 12 |
| COC(=O)CC(=O)C=CCO + O ⇌ COC(=O)CC(=O)C(O)CCO | -49 | 1 |
| COC(=O)CC(=O)C=CCO + C=CC=C ⇌ COC(=O)CC(=O)C1CC=CCC1CO | -162 | -95 |
| COC(=O)CC(=O)C=CCO + ClCl ⇌ COC(=O)C(Cl)C(=O)C=CCO + Cl | -98 | -97 |
| COC(=O)CC(=O)C=CCO + Cl ⇌ COC(=O)CC(=O)C(Cl)CCO | -56 | -6 |
| N#Cc1oc(C(N)=O)cc1[N+](=O)[O-] + C ⇌ Cc1cc([N+](=O)[O-])c(C#N)o1 + NC=O | 17 | 7 |
| N#Cc1oc(C(N)=O)cc1[N+](=O)[O-] + ClCl ⇌ N#Cc1oc(C(N)=O)c(Cl)c1[N+](=O)[O-] + Cl | -81 | -78 |
| N#Cc1oc(C(N)=O)cc1[N+](=O)[O-] + O ⇌ NC(=O)c1cc([N+](=O)[O-])c(C(N)=O)o1 | -102 | -52 |
| N#Cc1oc(C(N)=O)cc1[N+](=O)[O-] + 3 [H][H] ⇌ N#Cc1oc(C(N)=O)cc1N + 2 O | -497 | -484 |
| N#Cc1oc(C(N)=O)cc1[N+](=O)[O-] + C ⇌ C#N + Cc1oc(C(N)=O)cc1[N+](=O)[O-] | -14 | -18 |
| N#Cc1oc(C(N)=O)cc1[N+](=O)[O-] + O[N+](=O)[O-] ⇌ N#Cc1oc(C(N)=O)c([N+](=O)[O-])c1[N+](=O)[O-] + O | -51 | -43 |
| N#Cc1oc(C(N)=O)cc1[N+](=O)[O-] + O ⇌ N + N#Cc1oc(C(=O)O)cc1[N+](=O)[O-] | 19 | 20 |
| CCC1CC(=O)NC1=O + ClCl ⇌ CCC1C(=O)NC(=O)C1Cl + Cl | -104 | -101 |
| CCC1CC(=O)NC1=O + C ⇌ CC + CC1CC(=O)NC1=O | 12 | 8 |
| CCC1CC(=O)NC1=O + ClCl ⇌ CCC1(Cl)CC(=O)NC1=O + Cl | -116 | -112 |